# Computed enthalpies of isomers (isolated molecules, 298.15 K)

## C10H10ClNO3 (±0.03 eV)

| isomer | ΔH relative to the lowest isomer listed (eV) |
| --- | --- |
| O=[N+]([O-])c1ccc(C[C@@H](Cl)[C@@H]2CO2)cc1 | 4.827 |
| O=CC[C@@H](Cl)Cc1ccc([N+](=O)[O-])cc1 | 3.846 |
| O=CC[C@@H](Cc1ccc(Cl)cc1)[N+](=O)[O-] | 3.842 |
| CC(=O)[C@@H](Cl)Cc1ccc([N+](=O)[O-])cc1 | 3.649 |
| CC(=O)[C@@H](Nc1ccc(Cl)cc1)C(=O)O | 0.619 |
| O=CN(CC(=O)O)Cc1ccc(Cl)cc1 | 0.458 |
| CC(=O)CN(C(=O)O)c1ccc(Cl)cc1 | 0.440 |
| CC(=O)N[C@@H](C(=O)O)c1ccc(Cl)cc1 | 0.000 |

## C6H11NO (±0.008 eV)

| isomer | ΔH relative to the lowest isomer listed (eV) |
| --- | --- |
| C[C@H]1C[C@H](/C=N\O)C1 | 0.068 |
| C[C@H]1C[C@@H](/C=N\O)C1 | 0.036 |
| C[C@H]1C[C@H](/C=N/O)C1 | 0.034 |
| C[C@H]1C[C@@H](/C=N/O)C1 | 0.000 |

## C7H8BrNS (±0.009 eV)

| isomer | ΔH relative to the lowest isomer listed (eV) |
| --- | --- |
| C=C[C@@H](CC#N)S/C=C/Br | 0.048 |
| C=C[C@@H](CC#N)S/C=C\Br | 0.000 |